Computed bond dissociation enthalpies of CCC(O)C(NN)C1(C)CNc2oncc21 (isolated molecules, 298.15 K, machine-learned potential, ±0.03 eV)

bond	radicals formed	bond dissociation enthalpy (eV)
C-H	CCC(O)C(NN)C1(C)CNc2on[c]c21 + [H]	5.071
O-H	CCC([O])C(NN)C1(C)CNc2oncc21 + [H]	4.496
C-H	[CH2]C1(C(NN)C(O)CC)CNc2oncc21 + [H]	4.425
C-H	[CH2]CC(O)C(NN)C1(C)CNc2oncc21 + [H]	4.372
C-H	C[CH]C(O)C(NN)C1(C)CNc2oncc21 + [H]	4.314
C-O	CC[CH]C(NN)C1(C)CNc2oncc21 + [OH]	4.152
C-H	CCC(O)C(NN)C1(C)[CH]Nc2oncc21 + [H]	4.072
C-H	CC[C](O)C(NN)C1(C)CNc2oncc21 + [H]	4.064
C-H	CCC(O)[C](NN)C1(C)CNc2oncc21 + [H]	4.022
C-C	[CH3] + [CH2]C(O)C(NN)C1(C)CNc2oncc21	3.945
C-C	[CH2]C + CC1(C([CH]O)NN)CNc2oncc21	3.618
N-H	CCC(O)C(NN)C1(C)C[N]c2oncc21 + [H]	3.541
N-H	CCC(O)C(N[NH])C1(C)CNc2oncc21 + [H]	3.465
C-C	CC[CH]O + CC1([CH]NN)CNc2oncc21	3.391
N-H	CCC(O)C([N]N)C1(C)CNc2oncc21 + [H]	3.381
C-C	CCC(O)C(NN)[C]1CNc2oncc21 + [CH3]	3.249
C-C	CCC(O)[CH]NN + C[C]1CNc2oncc21	3.032
C-N	CCC(O)[CH]C1(C)CNc2oncc21 + [NH]N	2.847
N-N	CCC(O)C([NH])C1(C)CNc2oncc21 + [NH2]	2.743